# Proton affinities, computed (gas phase, 298.15 K, ±0.5 kcal/mol)

## NS(=O)(=O)C1CC2CCCCC2CCO1

| ion formed | atom | proton affinity (kcal/mol) |
| --- | --- | --- |
| NS(=O)(=[OH+])C1CC2CCCCC2CCO1 | O | 198.3 |
| NS(=O)(=O)C1CC2CCCCC2CC[OH+]1 | O | 198.2 |

## C=CN1CCOC(S)C1

| ion formed | atom | proton affinity (kcal/mol) |
| --- | --- | --- |
| C=C[NH+]1CCOC(S)C1 | N | 217.6 |
| C=CN1CC[OH+]C(S)C1 | O | 193.4 |
| C=CN1CCOC([SH2+])C1 | S | 193.1 |

## CC(=O)Nc1ccnc(C)n1

| ion formed | atom | proton affinity (kcal/mol) |
| --- | --- | --- |
| CC(=O)Nc1cc[nH+]c(C)n1 | N | 226.8 |
| CC(=[OH+])Nc1ccnc(C)n1 | O | 218.0 |

## NCNC(=O)Cc1ccc(N)cc1

| ion formed | atom | proton affinity (kcal/mol) |
| --- | --- | --- |
| NCNC(=[OH+])Cc1ccc(N)cc1 | O | 227.5 |
| Nc1ccc(CC(=O)NC[NH3+])cc1 | N | 225.8 |
| NCNC(=O)Cc1ccc([NH3+])cc1 | N | 211.3 |

## NC(=O)c1ccc2ccc(C3CC3)cc2n1

| ion formed | atom | proton affinity (kcal/mol) |
| --- | --- | --- |
| NC(=O)c1ccc2ccc(C3CC3)cc2[nH+]1 | N | 228.8 |
| NC(=[OH+])c1ccc2ccc(C3CC3)cc2n1 | O | 219.6 |

## CC(C)(C)CC(C)(C)C=O

| ion formed | atom | proton affinity (kcal/mol) |
| --- | --- | --- |
| CC(C)(C)CC(C)(C)C=[OH+] | O | 196.5 |

## CC(=O)Oc1csc([N+](=O)[O-])n1

| ion formed | atom | proton affinity (kcal/mol) |
| --- | --- | --- |
| CC(=O)Oc1csc([N+](=O)[O-])[nH+]1 | N | 203.4 |
| CC(=[OH+])Oc1csc([N+](=O)[O-])n1 | O | 197.2 |

## CSc1ccc(S)cn1

| ion formed | atom | proton affinity (kcal/mol) |
| --- | --- | --- |
| CSc1ccc(S)c[nH+]1 | N | 222.2 |
| C[SH+]c1ccc(S)cn1 | S | 200.1 |
| CSc1ccc([SH2+])cn1 | S | 188.0 |

## NCC1=NCCO1

| ion formed | atom | proton affinity (kcal/mol) |
| --- | --- | --- |
| NCC1=[NH+]CCO1 | N | 229.9 |
| [NH3+]CC1=NCCO1 | N | 221.0 |

## NCCC(O)(O)C=O

| ion formed | atom | proton affinity (kcal/mol) |
| --- | --- | --- |
| [NH3+]CCC(O)(O)C=O | N | 222.3 |